# Tautomeric equilibria (calculated, gas phase, 298.15 K, ±1.4 kJ/mol)

tautomer A    tautomer B    ΔH (A to B) (kJ/mol)  ΔG (A to B) (kJ/mol)
C#CC=C(O)CBr  C#CCC(=O)CBr  -9.8                  -11.0
C#CCC(O)=CBr  C#CCC(=O)CBr  -27.5                 -29.2